Bond lengths and angles (computed, gas phase, atoms numbered as in the SMILES, hydrogens last):

**C=C(CO)c1c(F)ccnc1C(=O)[C@@H]1C[C@H](C(=O)OC)C1**

bond	length (Å)
C1=C2	1.335
C2-C3	1.515
C3-O4	1.414
C2-C5	1.482
C5:C6	1.392
C6-F7	1.335
C6:C8	1.383
C8:C9	1.384
C9:N10	1.334
N10:C11	1.334
C11-C12	1.500
C12=O13	1.213
C12-C14	1.506
C14-C15	1.547
C15-C16	1.558
C16-C17	1.496
C17=O18	1.213
C17-O19	1.335
O19-C20	1.434
C16-C21	1.550
C11:C5	1.407
C21-C14	1.541

angle	value (degrees)
C1-C2-C3	119.7
C1-C2-C5	121.4
C3-C2-C5	118.9
C2-C3-O4	109.3
C2-C5-C6	121.3
C2-C5-C11	124.4
C6-C5-C11	114.2
C5-C6-F7	120.2
C5-C6-C8	122.3
F7-C6-C8	117.4
C6-C8-C9	117.6
C8-C9-N10	122.9
C9-N10-C11	117.8
N10-C11-C12	113.6

**C=C(CO)c1nc(B(O)O)c(N)nc1SC**

bond	length (Å)
C1=C2	1.338
C2-C3	1.509
C3-O4	1.416
C2-C5	1.476
C5:N6	1.332
N6:C7	1.344
C7-B8	1.560
B8-O9	1.368
B8-O10	1.356
C7:C11	1.408
C11-N12	1.357
C11:N13	1.339
N13:C14	1.325
C14-S15	1.755
S15-C16	1.797
C14:C5	1.421

angle	value (degrees)
C1-C2-C3	120.0
C1-C2-C5	124.3
C3-C2-C5	115.5
C2-C3-O4	113.5
C2-C5-N6	115.8
C2-C5-C14	125.9
N6-C5-C14	118.2
C5-N6-C7	121.2
N6-C7-B8	115.0
N6-C7-C11	118.8
B8-C7-C11	126.2
C7-B8-O9	120.0
C7-B8-O10	120.1
O9-B8-O10	119.9

**C=C(CO[C@H]1CNC[C@H]1Cl)NN**

bond	length (Å)
C1=C2	1.342
C2-C3	1.505
C3-O4	1.420
O4-C5	1.415
C5-C6	1.525
C6-N7	1.473
N7-C8	1.478
C8-C9	1.529
C9-Cl10	1.775
C2-N11	1.383
N11-N12	1.407
C9-C5	1.520

angle	value (degrees)
C1-C2-C3	121.8
C1-C2-N11	125.6
C3-C2-N11	112.6
C2-C3-O4	111.9
C3-O4-C5	113.0
O4-C5-C6	110.7
O4-C5-C9	108.2
C6-C5-C9	99.4
C5-C6-N7	105.6
C6-N7-C8	107.7
N7-C8-C9	104.7
C8-C9-Cl10	113.5
C8-C9-C5	103.4
Cl10-C9-C5	114.6

**C=C(CS(=O)(=O)c1nn[nH]n1)N[C@]12CCCN[C@H]1SCCC2**

bond	length (Å)
C1=C2	1.344
C2-C3	1.499
C3-S4	1.789
S4=O5	1.429
S4=O6	1.426
S4-C7	1.777
C7:N8	1.351
N8:N9	1.308
N9:N10	1.318
N10:N11	1.319
C2-N12	1.379
N12-C13	1.464
C13-C14	1.541
C14-C15	1.525
C15-C16	1.517
C16-N17	1.460
N17-C18	1.454
C18-S19	1.812
S19-C20	1.823
C20-C21	1.517
C21-C22	1.529
N11:C7	1.326
C18-C13	1.540
C22-C13	1.549

angle	value (degrees)
C1-C2-C3	118.4
C1-C2-N12	128.1
C3-C2-N12	113.5
C2-C3-S4	114.3
C3-S4-O5	107.2
C3-S4-O6	110.6
C3-S4-C7	103.4
O5-S4-O6	121.2
O5-S4-C7	106.4
O6-S4-C7	106.6
S4-C7-N8	122.9
S4-C7-N11	123.8
N8-C7-N11	113.2
C7-N8-N9	105.5

**C=C(CSc1ccccc1COc1nccnn1)c1ccsn1**

bond	length (Å)
C1=C2	1.340
C2-C3	1.495
C3-S4	1.830
S4-C5	1.774
C5:C6	1.398
C6:C7	1.387
C7:C8	1.392
C8:C9	1.386
C9:C10	1.397
C10-C11	1.499
C11-O12	1.442
O12-C13	1.328
C13:N14	1.331
N14:C15	1.326
C15:C16	1.386
C16:N17	1.334
N17:N18	1.319
C2-C19	1.472
C19:C20	1.427
C20:C21	1.365
C21:S22	1.701
S22:N23	1.640
C10:C5	1.401
N18:C13	1.343
N23:C19	1.326

angle	value (degrees)
C1-C2-C3	120.6
C1-C2-C19	121.7
C3-C2-C19	117.7
C2-C3-S4	112.6
C3-S4-C5	98.9
S4-C5-C6	118.6
S4-C5-C10	121.8
C6-C5-C10	119.6
C5-C6-C7	120.8
C6-C7-C8	119.7
C7-C8-C9	119.8
C8-C9-C10	121.1
C9-C10-C11	118.8
C9-C10-C5	119.0

**C=C(Cc1ccc(C(F)F)cc1[C@H](O)S(N)(=O)=O)C(F)(F)F**

bond	length (Å)
C1=C2	1.331
C2-C3	1.510
C3-C4	1.505
C4:C5	1.393
C5:C6	1.389
C6:C7	1.390
C7-C8	1.501
C8-F9	1.356
C8-F10	1.358
C7:C11	1.389
C11:C12	1.392
C12-C13	1.503
C13-O14	1.397
C13-S15	1.815
S15-N16	1.655
S15=O17	1.425
S15=O18	1.429
C2-C19	1.501
C19-F20	1.332
C19-F21	1.340
C19-F22	1.345
C12:C4	1.401

angle	value (degrees)
C1-C2-C3	126.0
C1-C2-C19	120.0
C3-C2-C19	114.0
C2-C3-C4	113.6
C3-C4-C5	119.4
C3-C4-C12	122.1
C5-C4-C12	118.4
C4-C5-C6	121.4
C5-C6-C7	119.6
C6-C7-C8	120.4
C6-C7-C11	119.9
C8-C7-C11	119.7
C7-C8-F9	110.6
C7-C8-F10	110.5